Electron affinities of radicals, computed (gas phase, 298.15 K, machine-learned potential, ±0.5 kcal/mol):

radical,anion,electron affinity (kcal/mol)
CC(C=[N+]=[N-])CC[NH],CC(C=[N+]=[N-])CC[NH-],24.7